Enthalpies of isomers of C11H15FN2 (computed, gas phase, 298.15 K, machine-learned potential, ±0.2 kcal/mol):

isomer: relative enthalpy (kcal/mol)
CN(/C=C/CF)Cc1ccc(N)cc1: 0.0
CN(/C=C\CF)Cc1ccc(N)cc1: 4.1